# Conformers (calculated, isolated molecules, atoms numbered as in the SMILES, hydrogens last, machine-learned potential, ±0.4 kJ/mol)

## CO[C@]1(Cn2ccnc2)CC[C@](S)([Si](C)(C)C)O1

conformer: shape | energy above the lowest (kJ/mol)
- 1: C1-O2-C3-C4 -62°; O2-C3-C4-N5 -68°; C3-C4-N5-C6 64°; C11-C12-S13-H31 175°; C11-C12-Si14-C15 -65° | 0.00
- 2: C1-O2-C3-C4 -62°; O2-C3-C4-N5 -177°; C3-C4-N5-C6 94°; C11-C12-S13-H31 -69°; C11-C12-Si14-C15 -169° | 7.49
- 3: C1-O2-C3-C4 -62°; O2-C3-C4-N5 -174°; C3-C4-N5-C6 -82°; C11-C12-S13-H31 42°; C11-C12-Si14-C15 71° | 8.45
- 4: C1-O2-C3-C4 178°; O2-C3-C4-N5 -74°; C3-C4-N5-C6 -105°; C11-C12-S13-H31 -54°; C11-C12-Si14-C15 -177° | 8.97
- 5: C1-O2-C3-C4 -172°; O2-C3-C4-N5 -74°; C3-C4-N5-C6 66°; C11-C12-S13-H31 -178°; C11-C12-Si14-C15 -172° | 9.69

## CO[C@]1(Cn2ccnc2)CC[C@@](S)([Si](C)(C)C)O1

- 1: C1-O2-C3-C4 -67°; O2-C3-C4-N5 179°; C3-C4-N5-C6 -86°; C11-C12-S13-H31 168°; C11-C12-Si14-C15 49° | 0.00
- 2: C1-O2-C3-C4 -67°; O2-C3-C4-N5 -66°; C3-C4-N5-C6 69°; C11-C12-S13-H31 170°; C11-C12-Si14-C15 173° | 5.61
- 3: C1-O2-C3-C4 -68°; O2-C3-C4-N5 -63°; C3-C4-N5-C6 -96°; C11-C12-S13-H31 170°; C11-C12-Si14-C15 173° | 7.23
- 4: C1-O2-C3-C4 -65°; O2-C3-C4-N5 -67°; C3-C4-N5-C6 -103°; C11-C12-S13-H31 -41°; C11-C12-Si14-C15 54° | 9.41
- 5: C1-O2-C3-C4 -63°; O2-C3-C4-N5 -177°; C3-C4-N5-C6 91°; C11-C12-S13-H31 84°; C11-C12-Si14-C15 37° | 12.82